**Electron affinities of radicals, calculated (gas phase, 298.15 K, ±0.4 kcal/mol)**

radical,anion,electron affinity (kcal/mol)
C1C[N]OC1,C1C[N-]OC1,7.4